Bond strengths (computed, isolated molecules, 298.15 K, machine-learned potential, ±2 kJ/mol)

CP(C)C1CCCO1

bond: radicals formed; bond dissociation enthalpy (kJ/mol)
C-H: CP(C)C1C[CH]CO1 + hydrogen atom, [H]; 411.6
C-H: [CH2]P(C)C1CCCO1 + hydrogen atom, [H]; 409.3
C-H: CP(C)C1[CH]CCO1 + hydrogen atom, [H]; 406.0
C-H: CP(C)C1CC[CH]O1 + hydrogen atom, [H]; 391.7
C-H: CP(C)[C]1CCCO1 + hydrogen atom, [H]; 372.7
C-P: methyl radical, [CH3] + C[P]C1CCCO1; 315.9
C-P: C[P]C + [CH]1CCCO1; 280.1

CCc1nccc(CO)n1

C-H: CCc1nc[c]c(CO)n1 + hydrogen atom, [H]; 479.8
C-H: CCc1n[c]cc(CO)n1 + hydrogen atom, [H]; 447.9
O-H: CCc1nccc(C[O])n1 + hydrogen atom, [H]; 446.1
C-H: [CH2]Cc1nccc(CO)n1 + hydrogen atom, [H]; 427.8
C-C: ethyl radical, [CH2]C + OCc1ccn[c]n1; 427.6
C-C: CCc1n[c]ccn1 + [CH2]O; 406.3
C-H: C[CH]c1nccc(CO)n1 + hydrogen atom, [H]; 369.1
C-O: [CH2]c1ccnc(CC)n1 + hydroxyl radical, [OH]; 357.3
C-C: methyl radical, [CH3] + [CH2]c1nccc(CO)n1; 336.2
C-H: CCc1nccc([CH]O)n1 + hydrogen atom, [H]; 331.8

C=C(C=CCCO)CCl

C-C: C=[C]CCl + [CH]=CCCO; 474.6
C-H: [CH]=C(C=CCCO)CCl + hydrogen atom, [H]; 473.6
C-H: C=C(C=[C]CCO)CCl + hydrogen atom, [H]; 449.3
O-H: C=C(C=CCC[O])CCl + hydrogen atom, [H]; 443.5
C-C: [CH]=CC(=C)CCl + [CH2]CO; 429.9
C-H: C=C([C]=CCCO)CCl + hydrogen atom, [H]; 427.3
C-O: [CH2]CC=CC(=C)CCl + hydroxyl radical, [OH]; 400.2
C-H: C=C(C=CC[CH]O)CCl + hydrogen atom, [H]; 395.9
C-C: C=[C]C=CCCO + [CH2]Cl; 373.7
C-H: C=C([CH]Cl)C=CCCO + hydrogen atom, [H]; 369.6
C-H: C=C(C=C[CH]CO)CCl + hydrogen atom, [H]; 348.4
C-Cl: [CH2]C(=C)C=CCCO + chlorine atom, [Cl]; 301.6
C-C: [CH2]C=CC(=C)CCl + [CH2]O; 286.6

CN(C)CCCCCCc1ccccc1

C-H: CN(C)CCCCCCc1cc[c]cc1 + hydrogen atom, [H]; 472.1
C-H: CN(C)CCCCCCc1c[c]ccc1 + hydrogen atom, [H]; 470.2
C-H: CN(C)CCCCCCc1[c]cccc1 + hydrogen atom, [H]; 470.1
C-C: [CH2]CCCCCN(C)C + phenyl radical, [c]1ccccc1; 430.3
C-H: CN(C)CCCC[CH]Cc1ccccc1 + hydrogen atom, [H]; 415.6
C-H: CN(C)CC[CH]CCCc1ccccc1 + hydrogen atom, [H]; 413.6
C-H: CN(C)C[CH]CCCCc1ccccc1 + hydrogen atom, [H]; 412.0
C-H: CN(C)CCC[CH]CCc1ccccc1 + hydrogen atom, [H]; 409.7
C-H: [CH2]N(C)CCCCCCc1ccccc1 + hydrogen atom, [H]; 390.5
C-H: CN(C)[CH]CCCCCc1ccccc1 + hydrogen atom, [H]; 380.9
C-C: [CH2]CCCN(C)C + [CH2]Cc1ccccc1; 374.6
C-H: CN(C)CCCCC[CH]c1ccccc1 + hydrogen atom, [H]; 372.9
C-C: [CH2]CCN(C)C + [CH2]CCc1ccccc1; 372.1
C-C: [CH2]CN(C)C + [CH2]CCCc1ccccc1; 370.3
C-C: [CH2]N(C)C + [CH2]CCCCc1ccccc1; 338.0
C-N: C[N]C + [CH2]CCCCCc1ccccc1; 331.1
C-N: methyl radical, [CH3] + C[N]CCCCCCc1ccccc1; 325.7
C-C: [CH2]CCCCN(C)C + benzyl radical, [CH2]c1ccccc1; 323.7